**Computed tautomers (gas phase, 298.15 K, ±2 kJ/mol)**

tautomer A	tautomer B	ΔH (A to B) (kJ/mol)	ΔG (A to B) (kJ/mol)	B at equilibrium (%)
N#CCN=C(O)OCCO	N#CCNC(=O)OCCO	-72	-73	>99
N#CCN=C(O)OCO	N#CCNC(=O)OCO	-70	-71	>99
N#CCN=C(O)OCS	N#CCNC(=O)OCS	-72	-73	>99
N#CCN=C(O)OC=[N+]([O-])O	N#CCNC(=O)OC[N+](=O)[O-]	-149	-148	>99
N#CCN=C(O)OC[N+](=O)[O-]	N#CCNC(=O)OC[N+](=O)[O-]	-76	-76	>99
N#CCNC(=O)OC=[N+]([O-])O	N#CCNC(=O)OC[N+](=O)[O-]	-74	-72	>99
N#CCN=C(O)OCc1ccccc1	N#CCNC(=O)OCc1ccccc1	-72	-72	>99
N#CCOC(=O)NCC(=N)O	N#CCOC(=O)NCC(N)=O	-53	-51	>99
N#CCOC(=O)NC=C(N)O	N#CCOC(=O)NCC(N)=O	-87	-89	>99
N#CCOC(O)=NCC(N)=O	N#CCOC(=O)NCC(N)=O	-66	-70	>99
N#CCOC(O)=NCC(=N)O	N#CCOC(=O)NCC(N)=O	-127	-131	>99